# Computed conformers (gas phase, atoms numbered as in the SMILES, hydrogens last, from a machine-learned potential, ±0.4 kJ/mol)

## O=S(=O)(Nc1ccc2c(c1)C[C@@H]1CC[C@@H]1C2)[C@@H]1CCCCO1

conformer: shape | relative energy (kJ/mol)
- 1: O1-S2-N4-C5 -54°; S2-N4-C5-C6 68°; O1-S2-C17-C18 -62°; S2 on C17 axial | 0.00
- 2: O1-S2-N4-C5 174°; S2-N4-C5-C6 117°; O1-S2-C17-C18 -76°; S2 on C17 axial | 5.92
- 3: O1-S2-N4-C5 151°; S2-N4-C5-C6 106°; O1-S2-C17-C18 -68°; S2 on C17 axial | 6.41
- 4: O1-S2-N4-C5 -36°; S2-N4-C5-C6 -95°; O1-S2-C17-C18 -66°; S2 on C17 axial | 7.67
- 5: O1-S2-N4-C5 153°; S2-N4-C5-C6 108°; O1-S2-C17-C18 -68°; S2 on C17 axial | 11.89

## O=S(=O)(Nc1ccc2c(c1)C[C@@H]1CC[C@H]1C2)[C@@H]1CCCCO1

- 1: O1-S2-N4-C5 -57°; S2-N4-C5-C6 67°; O1-S2-C17-C18 -65° | 0.00
- 2: O1-S2-N4-C5 152°; S2-N4-C5-C6 105°; O1-S2-C17-C18 -69°; S2 on C17 axial | 0.81
- 3: O1-S2-N4-C5 -169°; S2-N4-C5-C6 132°; O1-S2-C17-C18 43°; S2 on C17 axial | 2.86
- 4: O1-S2-N4-C5 63°; S2-N4-C5-C6 -70°; O1-S2-C17-C18 -64°; S2 on C17 axial | 6.04

## O=S(=O)(Nc1ccc2c(c1)CCCS2)c1nc(/C=N/O)n[nH]1

- 1: O1-S2-N4-C5 -169°; S2-N4-C5-C6 -76°; O1-S2-C15-N16 60°; N16-C17-C18-N19 5°; C18-N19-O20-H34 179° | 0.00
- 2: O1-S2-N4-C5 54°; S2-N4-C5-C6 104°; O1-S2-C15-N16 -167°; N16-C17-C18-N19 4°; C18-N19-O20-H34 180° | 0.67
- 3: O1-S2-N4-C5 54°; S2-N4-C5-C6 105°; O1-S2-C15-N16 -166°; N16-C17-C18-N19 1°; C18-N19-O20-H34 179° | 0.69
- 4: O1-S2-N4-C5 -171°; S2-N4-C5-C6 105°; O1-S2-C15-N16 55°; N16-C17-C18-N19 178°; C18-N19-O20-H34 -180° | 4.33

## O=S(=O)(Nc1ccc2c(c1)CCCS2)c1nc(/C=N\O)n[nH]1

- 1: O1-S2-N4-C5 -60°; S2-N4-C5-C6 71°; O1-S2-C15-N16 167°; N16-C17-C18-N19 -6°; C18-N19-O20-H34 4°; hydrogen bond O20-H···N16 1.82 Å | 0.00
- 2: O1-S2-N4-C5 59°; S2-N4-C5-C6 -75°; O1-S2-C15-N16 -172°; N16-C17-C18-N19 3°; C18-N19-O20-H34 -3°; hydrogen bond O20-H···N16 1.83 Å | 0.82
- 3: O1-S2-N4-C5 -58°; S2-N4-C5-C6 78°; O1-S2-C15-N16 176°; N16-C17-C18-N19 -174°; C18-N19-O20-H34 -2°; hydrogen bond O20-H···N21 1.84 Å | 3.28
- 4: O1-S2-N4-C5 169°; S2-N4-C5-C6 79°; O1-S2-C15-N16 -52°; N16-C17-C18-N19 -177°; C18-N19-O20-H34 -179° | 7.18
- 5: O1-S2-N4-C5 169°; S2-N4-C5-C6 79°; O1-S2-C15-N16 -53°; N16-C17-C18-N19 -174°; C18-N19-O20-H34 -180° | 7.18

## O=S(=O)(Nc1ccc2ccccc2c1)c1cccc(Br)c1C(F)F

- 1: O1-S2-N4-C5 168°; S2-N4-C5-C6 69°; O1-S2-C15-C16 141°; C19-C21-C22-F23 69° | 0.00
- 2: O1-S2-N4-C5 -59°; S2-N4-C5-C6 68°; O1-S2-C15-C16 11°; C19-C21-C22-F23 133° | 3.22
- 3: O1-S2-N4-C5 -168°; S2-N4-C5-C6 120°; O1-S2-C15-C16 -144°; C19-C21-C22-F23 105° | 3.60

## O=S(=O)(Nc1ccc2ccccc2c1)c1ccncn1

- 1: O1-S2-N4-C5 56°; S2-N4-C5-C6 -65°; O1-S2-C15-C16 13° | 0.00
- 2: O1-S2-N4-C5 172°; S2-N4-C5-C6 -117°; O1-S2-C15-C16 118° | 0.28
- 3: O1-S2-N4-C5 -175°; S2-N4-C5-C6 -53°; O1-S2-C15-C16 -2° | 9.82
- 4: O1-S2-N4-C5 -176°; S2-N4-C5-C6 130°; O1-S2-C15-C16 -1° | 10.89
- 5: O1-S2-N4-C5 176°; S2-N4-C5-C6 129°; O1-S2-C15-C16 -47° | 12.61